Computed conformers (gas phase, atoms numbered as in the SMILES, hydrogens last, ±0.4 kJ/mol)

CC(=O)OCOc1cccc(N)c1:

conformer	shape	relative energy (kJ/mol)
1	C1-C2-O4-C5 175°; C2-O4-C5-O6 -82°; O4-C5-O6-C7 -75°; C5-O6-C7-C8 12°; C10-C11-N12-H22 157°	0.0
2	C1-C2-O4-C5 175°; C2-O4-C5-O6 -81°; O4-C5-O6-C7 -74°; C5-O6-C7-C8 11°; C10-C11-N12-H22 157°	0.1
3	C1-C2-O4-C5 175°; C2-O4-C5-O6 -82°; O4-C5-O6-C7 -75°; C5-O6-C7-C8 -168°; C10-C11-N12-H22 -26°	1.2
4	C1-C2-O4-C5 -177°; C2-O4-C5-O6 128°; O4-C5-O6-C7 -77°; C5-O6-C7-C8 -5°; C10-C11-N12-H22 -157°	2.3
5	C1-C2-O4-C5 179°; C2-O4-C5-O6 -179°; O4-C5-O6-C7 -79°; C5-O6-C7-C8 11°; C10-C11-N12-H22 157°	4.2

CC(=O)OCOc1cccc([N+](=O)[O-])c1:

conformer	shape	relative energy (kJ/mol)
1	C1-C2-O4-C5 177°; C2-O4-C5-O6 -83°; O4-C5-O6-C7 -71°; C5-O6-C7-C8 -172°; C10-C11-N12-O13 180°	0.0
2	C1-C2-O4-C5 175°; C2-O4-C5-O6 -83°; O4-C5-O6-C7 -73°; C5-O6-C7-C8 -170°; C10-C11-N12-O13 -179°	0.0
3	C1-C2-O4-C5 177°; C2-O4-C5-O6 -84°; O4-C5-O6-C7 -73°; C5-O6-C7-C8 10°; C10-C11-N12-O13 180°	2.7
4	C1-C2-O4-C5 -179°; C2-O4-C5-O6 -177°; O4-C5-O6-C7 -75°; C5-O6-C7-C8 -172°; C10-C11-N12-O13 2°	4.4

CC(=O)Oc1cccc(OCC2CC2)c1:

conformer	shape	relative energy (kJ/mol)
1	C1-C2-O4-C5 -180°; C2-O4-C5-C6 -64°; C8-C9-O10-C11 4°; C9-O10-C11-C12 177°; O10-C11-C12-C13 83°	0.0
2	C1-C2-O4-C5 179°; C2-O4-C5-C6 -63°; C8-C9-O10-C11 177°; C9-O10-C11-C12 -178°; O10-C11-C12-C13 -82°	0.2
3	C1-C2-O4-C5 -179°; C2-O4-C5-C6 -93°; C8-C9-O10-C11 2°; C9-O10-C11-C12 178°; O10-C11-C12-C13 -80°	0.4
4	C1-C2-O4-C5 -179°; C2-O4-C5-C6 126°; C8-C9-O10-C11 -178°; C9-O10-C11-C12 178°; O10-C11-C12-C13 -36°	1.3
5	C1-C2-O4-C5 -179°; C2-O4-C5-C6 72°; C8-C9-O10-C11 -179°; C9-O10-C11-C12 179°; O10-C11-C12-C13 -36°	2.5

CC(=O)Oc1cccc(OCCN)c1:

conformer	shape	relative energy (kJ/mol)
1	C1-C2-O4-C5 179°; C2-O4-C5-C6 -129°; C8-C9-O10-C11 175°; C9-O10-C11-C12 -174°; O10-C11-C12-N13 62°	0.0
2	C1-C2-O4-C5 179°; C2-O4-C5-C6 124°; C8-C9-O10-C11 -175°; C9-O10-C11-C12 175°; O10-C11-C12-N13 -62°	0.0
3	C1-C2-O4-C5 -179°; C2-O4-C5-C6 70°; C8-C9-O10-C11 1°; C9-O10-C11-C12 178°; O10-C11-C12-N13 -65°	0.7
4	C1-C2-O4-C5 -179°; C2-O4-C5-C6 -115°; C8-C9-O10-C11 1°; C9-O10-C11-C12 178°; O10-C11-C12-N13 -66°	1.1
5	C1-C2-O4-C5 -179°; C2-O4-C5-C6 125°; C8-C9-O10-C11 -2°; C9-O10-C11-C12 -177°; O10-C11-C12-N13 62°	1.6

CC(=O)Oc1cccc(OCCl)c1:

conformer	shape	relative energy (kJ/mol)
1	C1-C2-O4-C5 180°; C2-O4-C5-C6 129°; C8-C9-O10-C11 -171°; C9-O10-C11-Cl12 -80°	0.0
2	C1-C2-O4-C5 -180°; C2-O4-C5-C6 -66°; C8-C9-O10-C11 10°; C9-O10-C11-Cl12 -80°	2.3
3	C1-C2-O4-C5 -180°; C2-O4-C5-C6 98°; C8-C9-O10-C11 -8°; C9-O10-C11-Cl12 79°	2.6
4	C1-C2-O4-C5 -179°; C2-O4-C5-C6 -57°; C8-C9-O10-C11 -172°; C9-O10-C11-Cl12 -78°	2.7

CC(=O)Oc1cccc(OCF)c1:

conformer	shape	relative energy (kJ/mol)
1	C1-C2-O4-C5 -179°; C2-O4-C5-C6 -124°; C8-C9-O10-C11 163°; C9-O10-C11-F12 78°	0.0
2	C1-C2-O4-C5 180°; C2-O4-C5-C6 -93°; C8-C9-O10-C11 20°; C9-O10-C11-F12 -79°	2.3
3	C1-C2-O4-C5 179°; C2-O4-C5-C6 -61°; C8-C9-O10-C11 -18°; C9-O10-C11-F12 78°	2.6
4	C1-C2-O4-C5 179°; C2-O4-C5-C6 62°; C8-C9-O10-C11 163°; C9-O10-C11-F12 78°	2.6
5	C1-C2-O4-C5 -178°; C2-O4-C5-C6 -61°; C8-C9-O10-C11 -160°; C9-O10-C11-F12 -79°	2.8